# Heats of reaction (computed, isolated molecules, 298.15 K, from a machine-learned potential, ±3 kJ/mol)

reaction: type; ΔH (kJ/mol)
O=C1CC(Cl)CN1Br + Br = O=C1CC(Br)CN1Br + Cl: reverse of the exchange of bromine for chlorine; -7.6
O=C(O)C(O)(O)c1ncsn1 = O=C(O)C(=O)c1ncsn1 + O: reverse of the hydration of the carbonyl group; 54.3
O=C(O)C(=O)c1nsc([N+](=O)[O-])n1 + O = O=C(O)C(=O)c1ncsn1 + O[N+](=O)[O-]: reverse of the nitration of the aromatic ring with nitric acid; 78.9